# Bond dissociation enthalpies (calculated, isolated molecules, 298.15 K, ±0.02 eV)

## C#CCCN=CCC(=O)O

bond: radicals formed | bond dissociation enthalpy (eV)
C-C: [C]#C + [CH2]CN=CCC(=O)O | 5.471
C-C: C#C[CH2] + [CH2]N=CCC(=O)O | 2.993
C-N: C#CC[CH2] + [N]=CCC(=O)O | 3.413
C-C: [CH]=NCCC#C + [CH2]C(=O)O | 3.802
C-C: C#CCCN=C[CH2] + O=[C]O | 3.569
C-O: C#CCCN=CC[C]=O + [OH] | 4.792
C-H: [C]#CCCN=CCC(=O)O + [H] | 5.784
C-H: C#C[CH]CN=CCC(=O)O + [H] | 3.944
C-H: C#CC[CH]N=CCC(=O)O + [H] | 3.859
C-H: C#CCCN=[C]CC(=O)O + [H] | 4.307
C-H: C#CCCN=C[CH]C(=O)O + [H] | 3.752
O-H: C#CCCN=CCC([O])=O + [H] | 4.827

## C#CCN=C

C-C: [C]#C + [CH2]N=C | 4.766
C-N: C#C[CH2] + C=[N] | 2.577
C-H: [C]#CCN=C + [H] | 5.787
C-H: C#C[CH]N=C + [H] | 3.450
C-H: [CH]=NCC#C + [H] | 4.232

## C#CCN=CCC#N

C-C: [C]#C + [CH2]N=CCC#N | 4.794
C-N: C#C[CH2] + [N]=CCC#N | 2.747
C-C: [CH]=NCC#C + [CH2]C#N | 3.567
C-C: C#CCN=C[CH2] + [C]#N | 4.682
C-H: [C]#CCN=CCC#N + [H] | 5.796
C-H: C#C[CH]N=CCC#N + [H] | 3.474
C-H: C#CCN=[C]CC#N + [H] | 4.303
C-H: C#CCN=C[CH]C#N + [H] | 3.687

## C#CCN=CCCl

C-C: [C]#C + [CH2]N=CCCl | 4.777
C-N: C#C[CH2] + [N]=CCCl | 2.725
C-C: [CH]=NCC#C + [CH2]Cl | 3.816
C-Cl: C#CCN=C[CH2] + [Cl] | 3.131
C-H: [C]#CCN=CCCl + [H] | 5.791
C-H: C#C[CH]N=CCCl + [H] | 3.457
C-H: C#CCN=[C]CCl + [H] | 4.317
C-H: C#CCN=C[CH]Cl + [H] | 3.784